Computed conformers (isolated molecules, atoms numbered as in the SMILES, hydrogens last, machine-learned potential, ±0.4 kJ/mol):

**C(=N\[C@@H]1CCCCS1)/c1ccc2c(c1)SCO2**

conformer: shape | ΔE (kJ/mol)
1: C1-N2-C3-C4 -134°; N2-C1-C9-C10 179°; N2 on C3 equatorial | 0.00
2: C1-N2-C3-C4 122°; N2-C1-C9-C10 -179°; N2 on C3 equatorial | 0.31
3: C1-N2-C3-C4 -130°; N2-C1-C9-C10 1°; N2 on C3 equatorial | 1.70
4: C1-N2-C3-C4 -124°; N2-C1-C9-C10 -178° | 15.34
5: C1-N2-C3-C4 -128°; N2-C1-C9-C10 1° | 15.88

**CN(/C=C/CCO)CC(F)F**

1: C1-N2-C3-C4 -159°; C3-C4-C5-C6 104°; C4-C5-C6-O7 -62°; C5-C6-O7-H21 49°; C1-N2-C8-C9 78° | 0.00
2: C1-N2-C3-C4 -4°; C3-C4-C5-C6 102°; C4-C5-C6-O7 58°; C5-C6-O7-H21 -64°; C1-N2-C8-C9 -73° | 3.46
3: C1-N2-C3-C4 6°; C3-C4-C5-C6 112°; C4-C5-C6-O7 60°; C5-C6-O7-H21 -67°; C1-N2-C8-C9 75° | 3.85
4: C1-N2-C3-C4 6°; C3-C4-C5-C6 118°; C4-C5-C6-O7 177°; C5-C6-O7-H21 180°; C1-N2-C8-C9 74° | 4.04
5: C1-N2-C3-C4 5°; C3-C4-C5-C6 -116°; C4-C5-C6-O7 -63°; C5-C6-O7-H21 177°; C1-N2-C8-C9 74° | 4.11

**FC(F)(F)[C@@H]1CCC[C@@H](Cc2ccccc2)N1**

1: F1-C2-C5-C6 180°; C8-C9-C10-C11 -179°; C9-C10-C11-C12 -103°; C2 on C5 axial; C10 on C9 equatorial | 0.00
2: F1-C2-C5-C6 -64°; C8-C9-C10-C11 -179°; C9-C10-C11-C12 75°; C2 on C5 equatorial; C10 on C9 axial | 3.76
3: F1-C2-C5-C6 -63°; C8-C9-C10-C11 -67°; C9-C10-C11-C12 104°; C2 on C5 axial; C10 on C9 equatorial | 4.01
4: F1-C2-C5-C6 176°; C8-C9-C10-C11 -63°; C9-C10-C11-C12 106°; C2 on C5 equatorial; C10 on C9 axial | 7.90
5: F1-C2-C5-C6 179°; C8-C9-C10-C11 50°; C9-C10-C11-C12 77°; C2 on C5 axial; C10 on C9 equatorial | 9.54